Distorted molecules, calculated positions (Å) and forces (kcal/mol/Å, ±0.2). Atoms in the order of the SMILES, hydrogens last

C=C[C@H](CC#N)O/C=C\P(C)C

Energy above the relaxed shape: 166.7 kcal/mol

atom x y z Fx Fy Fz
C1 1.413 2.748 -2.573 -105.3 153.5 172.8
C2 0.370 2.307 -1.731 111.0 59.3 -80.0
C3 -0.132 0.993 -1.802 15.4 -20.1 95.0
C4 -1.542 0.980 -2.107 66.8 -35.2 -181.5
C5 -1.958 -0.380 -2.270 4.2 79.2 7.1
N6 -2.437 -1.394 -2.219 -35.6 -95.7 -3.0
O7 -0.076 0.367 -0.404 -95.0 38.4 -102.5
C8 1.026 0.183 0.200 141.6 75.1 -209.4
C9 0.985 -0.244 1.330 91.3 -137.6 272.2
P10 -0.529 -0.721 2.396 44.9 -14.0 28.4
C11 0.373 -1.819 3.693 4.5 28.6 44.0
C12 -1.247 -2.078 1.398 166.5 -155.4 189.4
H13 1.993 2.157 -3.014 98.0 -115.1 -97.0
H14 1.950 3.834 -2.316 -44.1 -65.2 -22.3
H15 -0.031 2.982 -1.078 -27.9 36.7 36.2
H16 0.509 0.452 -2.419 12.5 -35.5 -27.3
H17 -1.413 1.527 -3.272 -24.8 -36.5 66.7
H18 -2.136 1.570 -1.604 -67.4 63.7 68.2
H19 2.157 0.401 -0.481 -81.2 -14.4 47.4
H20 2.171 -0.647 1.738 -87.4 31.8 -18.2
H21 -0.210 -2.277 4.522 -20.5 10.0 -21.1
H22 0.986 -1.145 4.404 -2.1 -22.4 -38.4
H23 0.878 -2.711 3.308 11.7 15.6 -8.4
H24 -0.333 -2.811 1.057 -54.1 29.4 27.5
H25 -1.343 -1.572 0.685 -75.9 151.7 -259.4
H26 -1.988 -2.513 1.953 -47.0 -25.8 13.6

Bond to hydrogen, length, relaxed length, force on H away from its neighbour:
C1–H13 0.938 1.083 178.7
C1–H14 1.238 1.080 -80.9
C2–H15 1.021 1.084 58.4
C3–H16 1.041 1.095 42.3
C4–H17 1.293 1.089 -78.0
C4–H18 0.977 1.089 114.6
C8–H19 1.338 1.084 -95.1
C9–H20 1.317 1.083 -94.0
C11–H21 1.112 1.089 -9.1
C11–H22 1.156 1.090 -37.8
C11–H23 1.095 1.091 -4.4
C12–H24 1.220 1.090 -65.9
C12–H25 0.880 1.090 305.8
C12–H26 1.023 1.091 52.4

Cc1ccc(/C=C/OCCN)cc1

Energy above the relaxed shape: 50.2 kcal/mol

atom x y z Fx Fy Fz
C1 1.853 0.835 4.940 -94.8 -5.7 23.0
C2 1.260 0.712 3.563 0.5 -63.0 -56.9
C3 0.068 1.315 3.079 33.5 9.4 101.6
C4 -0.462 1.028 1.861 -4.0 43.9 -1.5
C5 0.187 0.269 0.926 -40.2 -5.5 -26.3
C6 -0.424 0.081 -0.412 2.5 65.0 58.5
C7 -0.182 -0.958 -1.120 2.9 -103.2 -77.8
O8 -0.736 -1.262 -2.386 27.8 25.2 32.0
C9 -1.425 -0.143 -2.902 -84.5 -119.0 -75.6
C10 -1.889 -0.580 -4.411 64.9 -58.1 89.0
N11 -0.619 -0.734 -5.131 -32.5 12.8 -40.9
C12 1.282 -0.381 1.355 109.4 -91.3 -22.8
C13 1.847 -0.282 2.622 -28.6 67.5 39.9
H14 1.538 1.822 5.373 12.9 -24.0 -1.5
H15 2.858 0.719 4.865 71.7 2.4 0.0
H16 1.506 -0.048 5.626 7.0 39.6 -26.3
H17 -0.411 1.985 3.888 7.9 -19.3 -43.2
H18 -1.227 1.710 1.602 -28.7 0.3 -14.9
H19 -1.076 0.884 -0.710 -2.8 -1.1 -5.0
H20 0.414 -1.844 -0.832 -7.2 21.6 2.2
H21 -2.325 -0.072 -2.370 -30.2 15.0 24.6
H22 -0.910 0.696 -2.934 62.0 87.2 -1.5
H23 -2.447 -1.554 -4.290 10.7 18.0 -0.2
H24 -2.554 0.085 -4.822 -24.4 44.0 -25.6
H25 -0.877 -1.026 -6.086 15.2 3.0 13.4
H26 -0.047 -1.454 -4.735 -0.7 -8.1 7.4
H27 1.919 -1.139 0.636 -43.5 47.0 35.3
H28 2.776 -0.765 2.919 -6.6 -3.4 -6.9

Bond to hydrogen, length, relaxed length, force on H away from its neighbour:
C1–H14 1.123 1.087 -25.3
C1–H15 1.014 1.088 70.8
C1–H16 1.171 1.091 -47.4
C3–H17 1.154 1.084 -44.8
C4–H18 1.057 1.083 24.6
C6–H19 1.076 1.081 2.3
C7–H20 1.106 1.082 -20.6
C9–H21 1.048 1.093 39.4
C9–H22 0.985 1.092 106.7
C10–H23 1.129 1.096 -20.8
C10–H24 1.026 1.089 54.6
N11–H25 1.031 1.011 -17.1
N11–H26 1.001 1.012 8.4
C12–H27 1.224 1.081 -72.5
C13–H28 1.088 1.083 -6.0